Computed enthalpies of isomers (gas phase, 298.15 K, from a machine-learned potential, ±0.011 eV):

C9H16N2O:

isomer: relative enthalpy (eV)
CC(=O)N/N=C/C=C/C(C)(C)C: 0.000
CC(=O)N/N=C\C=C\C(C)(C)C: 0.088
CC(=O)N/N=C/C=C\C(C)(C)C: 0.198
CC(=O)N/N=C\C=C/C(C)(C)C: 0.295

C12H14F3N:

CN(C)[C@@H]1C[C@@H]1c1ccc(C(F)(F)F)cc1: 0.000
CN(C)[C@@H]1C[C@H]1c1ccc(C(F)(F)F)cc1: 0.018

C11H16N2O:

C/N=C(/CCN)c1ccc(OC)cc1: 0.000
C/N=C(\CCN)c1ccc(OC)cc1: 0.008

C4H7ClOS:

CSC(=O)CCCl: 0.000
S/C=C\OCCCl: 1.251
C=C[C@@H](Cl)[S@@](C)=O: 1.604